**Calculated conformers (isolated molecules, atoms numbered as in the SMILES, hydrogens last, from a machine-learned potential, ±0.004 eV)**

C#C[C@H]1CCCC[C@H](O[C@]2([C@H](CO)C(F)(F)F)CCCS2)C1:

conformer	shape	energy above the lowest (eV)
1	C7-C8-O9-C10 120°; C8-O9-C10-C11 -178°; O9-C10-C11-C12 78°; C10-C11-C12-O13 92°; C11-C12-O13-H37 -66°	0.000
2	C7-C8-O9-C10 121°; C8-O9-C10-C11 -173°; O9-C10-C11-C12 -177°; C10-C11-C12-O13 -76°; C11-C12-O13-H37 48°	0.042
3	C7-C8-O9-C10 139°; C8-O9-C10-C11 -173°; O9-C10-C11-C12 71°; C10-C11-C12-O13 95°; C11-C12-O13-H37 -63°	0.044
4	C7-C8-O9-C10 122°; C8-O9-C10-C11 -176°; O9-C10-C11-C12 49°; C10-C11-C12-O13 149°; C11-C12-O13-H37 171°	0.108
5	C7-C8-O9-C10 125°; C8-O9-C10-C11 175°; O9-C10-C11-C12 -46°; C10-C11-C12-O13 -51°; C11-C12-O13-H37 -72°	0.117

C#C[C@H]1CCCC[C@H](O[C@]2([C@@H](CO)C(F)(F)F)CCCS2)C1:

conformer	shape	energy above the lowest (eV)
1	C7-C8-O9-C10 141°; C8-O9-C10-C11 -174°; O9-C10-C11-C12 -179°; C10-C11-C12-O13 79°; C11-C12-O13-H37 75°	0.000
2	C7-C8-O9-C10 119°; C8-O9-C10-C11 -69°; O9-C10-C11-C12 165°; C10-C11-C12-O13 -87°; C11-C12-O13-H37 76°	0.047
3	C7-C8-O9-C10 113°; C8-O9-C10-C11 178°; O9-C10-C11-C12 41°; C10-C11-C12-O13 -83°; C11-C12-O13-H37 55°; hydrogen bond O13-H···O9 1.97 Å	0.048
4	C7-C8-O9-C10 129°; C8-O9-C10-C11 -167°; O9-C10-C11-C12 44°; C10-C11-C12-O13 49°; C11-C12-O13-H37 68°	0.063
5	C7-C8-O9-C10 134°; C8-O9-C10-C11 -172°; O9-C10-C11-C12 -169°; C10-C11-C12-O13 -41°; C11-C12-O13-H37 -32°	0.093

C#C[C@H]1CCCC[C@H](O[C@@]2([C@H](CO)C(F)(F)F)CCCS2)C1:

conformer	shape	energy above the lowest (eV)
1	C7-C8-O9-C10 124°; C8-O9-C10-C11 171°; O9-C10-C11-C12 76°; C10-C11-C12-O13 -41°; C11-C12-O13-H37 -14°; hydrogen bond O13-H···O9 2.00 Å	0.000
2	C7-C8-O9-C10 151°; C8-O9-C10-C11 -163°; O9-C10-C11-C12 78°; C10-C11-C12-O13 -43°; C11-C12-O13-H37 -40°	0.035
3	C7-C8-O9-C10 104°; C8-O9-C10-C11 172°; O9-C10-C11-C12 69°; C10-C11-C12-O13 175°; C11-C12-O13-H37 72°	0.045
4	C7-C8-O9-C10 143°; C8-O9-C10-C11 -161°; O9-C10-C11-C12 78°; C10-C11-C12-O13 -43°; C11-C12-O13-H37 -43°	0.067
5	C7-C8-O9-C10 120°; C8-O9-C10-C11 67°; O9-C10-C11-C12 -166°; C10-C11-C12-O13 -179°; C11-C12-O13-H37 179°	0.094

COC(=O)c1cc([N+](=O)[O-])on1:

conformer	shape	energy above the lowest (eV)
1	C1-O2-C3-O4 0°; O2-C3-C5-C6 179°; C6-C7-N8-O9 180°	0.000
2	C1-O2-C3-O4 0°; O2-C3-C5-C6 1°; C6-C7-N8-O9 -1°	0.047

16
COC(=O)c1cc([N+](=O)[O-])on1 conformer 1, 0.000 eV
C 0.34 -2.76 2.11
O -0.29 -1.80 1.26
C 0.53 -0.87 0.78
O 1.71 -0.79 1.01
C -0.15 0.10 -0.11
C 0.47 1.20 -0.75
C -0.56 1.74 -1.42
N -0.62 2.90 -2.28
O -1.69 3.18 -2.78
O 0.44 3.49 -2.43
O -1.70 1.08 -1.23
N -1.43 0.02 -0.39
H -0.45 -3.43 2.42
H 0.79 -2.27 2.97
H 1.11 -3.30 1.56
H 1.50 1.52 -0.71

16
COC(=O)c1cc([N+](=O)[O-])on1 conformer 2, 0.047 eV
C 0.95 -2.81 1.38
O 0.50 -1.52 0.94
C 0.51 -1.36 -0.38
O 0.86 -2.18 -1.18
C 0.03 0.01 -0.72
C -0.38 1.04 0.16
C -0.70 2.02 -0.71
N -1.19 3.36 -0.47
O -1.35 3.66 0.70
O -1.40 4.07 -1.44
O -0.52 1.66 -1.98
N -0.05 0.36 -1.99
H 0.89 -2.79 2.46
H 1.97 -2.98 1.05
H 0.31 -3.59 0.97
H -0.42 1.05 1.23